**Bond dissociation enthalpy by substituent, computed (isolated molecules, 298.15 K, machine-learned potential, ±0.6 kcal/mol)**

substituent	molecule	product	bond dissociation enthalpy (kcal/mol)
ethynyl	C#CCC(=O)CBr	C#C[CH2] + O=[C]CBr	71.0
2-thienyl	O=C(CBr)Cc1cccs1	O=[C]CBr + [CH2]c1cccs1	68.7
trifluoromethyl	O=C(CBr)CC(F)(F)F	O=[C]CBr + [CH2]C(F)(F)F	82.3
dimethoxyphosphoryloxy	COP(=O)(OC)OCC(=O)CBr	[CH2]OP(=O)(OC)OC + O=[C]CBr	82.4
acetyl	CC(=O)CC(=O)CBr	[CH2]C(C)=O + O=[C]CBr	77.1
phenyl	O=C(CBr)Cc1ccccc1	O=[C]CBr + [CH2]c1ccccc1	71.7
bromo	O=C(CBr)CBr	O=[C]CBr + [CH2]Br	80.5
methoxy	COCC(=O)CBr	[CH2]OC + O=[C]CBr	78.5
methoxycarbonyl	COC(=O)CC(=O)CBr	[CH2]C(=O)OC + O=[C]CBr	78.8
acetamido	CC(=O)NCC(=O)CBr	[CH2]NC(C)=O + O=[C]CBr	77.2
tert-butyl	CC(C)(C)CC(=O)CBr	[CH2]C(C)(C)C + O=[C]CBr	83.0
fluoro	O=C(CF)CBr	O=[C]CBr + [CH2]F	81.8

substituent	molecule	product	bond dissociation enthalpy (kcal/mol)
methylsulfonyl	CN(CCc1ccccc1)C(=O)CS(C)(=O)=O	CN(CCc1ccccc1)C(=O)[CH]S(C)(=O)=O + [H]	101.1
amino	CN(CCc1ccccc1)C(=O)CN	CN(CCc1ccccc1)C(=O)[CH]N + [H]	81.6
methylthio	CSCC(=O)N(C)CCc1ccccc1	CS[CH]C(=O)N(C)CCc1ccccc1 + [H]	87.6
bromo	CN(CCc1ccccc1)C(=O)CBr	CN(CCc1ccccc1)C(=O)[CH]Br + [H]	97.2
chloro	CN(CCc1ccccc1)C(=O)CCl	CN(CCc1ccccc1)C(=O)[CH]Cl + [H]	93.8
carboxy	CN(CCc1ccccc1)C(=O)CC(=O)O	CN(CCc1ccccc1)C(=O)[CH]C(=O)O + [H]	92.7
tert-butyl	CN(CCc1ccccc1)C(=O)CC(C)(C)C	CN(CCc1ccccc1)C(=O)[CH]C(C)(C)C + [H]	95.2
isopropyl	CC(C)CC(=O)N(C)CCc1ccccc1	CC(C)[CH]C(=O)N(C)CCc1ccccc1 + [H]	94.7
methoxy	COCC(=O)N(C)CCc1ccccc1	CO[CH]C(=O)N(C)CCc1ccccc1 + [H]	90.7
vinyl	C=CCC(=O)N(C)CCc1ccccc1	C=C[CH]C(=O)N(C)CCc1ccccc1 + [H]	82.6
formyl	CN(CCc1ccccc1)C(=O)CC=O	CN(CCc1ccccc1)C(=O)[CH]C=O + [H]	90.5
methoxycarbonyl	COC(=O)CC(=O)N(C)CCc1ccccc1	COC(=O)[CH]C(=O)N(C)CCc1ccccc1 + [H]	95.4

substituent	molecule	product	bond dissociation enthalpy (kcal/mol)
methylsulfonyl	CS(=O)(=O)COC(=O)c1cccc(O)c1	CS(=O)(=O)[CH]OC(=O)c1cccc(O)c1 + [H]	98.8
benzyl	O=C(OCCc1ccccc1)c1cccc(O)c1	O=C(O[CH]Cc1ccccc1)c1cccc(O)c1 + [H]	98.2
hydroxy	O=C(OCO)c1cccc(O)c1	O=C(O[CH]O)c1cccc(O)c1 + [H]	97.9
phenyl	O=C(OCc1ccccc1)c1cccc(O)c1	O=C(O[CH]c1ccccc1)c1cccc(O)c1 + [H]	86.6
carbamoyl	NC(=O)COC(=O)c1cccc(O)c1	NC(=O)[CH]OC(=O)c1cccc(O)c1 + [H]	93.1
methoxy	COCOC(=O)c1cccc(O)c1	CO[CH]OC(=O)c1cccc(O)c1 + [H]	98.0
fluoro	O=C(OCF)c1cccc(O)c1	O=C(O[CH]F)c1cccc(O)c1 + [H]	101.3
ethyl	CCCOC(=O)c1cccc(O)c1	CC[CH]OC(=O)c1cccc(O)c1 + [H]	98.0
cyano	N#CCOC(=O)c1cccc(O)c1	N#C[CH]OC(=O)c1cccc(O)c1 + [H]	90.2
trifluoromethyl	O=C(OCC(F)(F)F)c1cccc(O)c1	O=C(O[CH]C(F)(F)F)c1cccc(O)c1 + [H]	99.7
acetamido	CC(=O)NCOC(=O)c1cccc(O)c1	CC(=O)N[CH]OC(=O)c1cccc(O)c1 + [H]	98.3
vinyl	C=CCOC(=O)c1cccc(O)c1	C=C[CH]OC(=O)c1cccc(O)c1 + [H]	83.1